# Effects of one substituent (calculated, isolated molecules, 298.15 K, from a machine-learned potential, ±2 kJ/mol)

## Bond dissociation enthalpy

| substituent | molecule | product | bond dissociation enthalpy (kJ/mol) |
| --- | --- | --- | --- |
| methoxycarbonyl | COC(=O)COCOCS(C)=O | [CH2]C(=O)OC + CS(=O)COC[O] | 322.8 |
| carbamoyl | CS(=O)COCOCC(N)=O | CS(=O)COC[O] + [CH2]C(N)=O | 336.9 |
| H | COCOCS(C)=O | [CH3] + CS(=O)COC[O] | 342.3 |
| methoxymethyl | COCCOCOCS(C)=O | [CH2]COC + CS(=O)COC[O] | 349.4 |
| aminomethyl | CS(=O)COCOCCN | CS(=O)COC[O] + [CH2]CN | 353.4 |

## Deprotonation enthalpy

| substituent | molecule | product | deprotonation enthalpy (kJ/mol) |
| --- | --- | --- | --- |
| methylsulfonyl | COCOCS(C)(=O)=O | COCO[CH-]S(C)(=O)=O | 1532.4 |
| carboxy | COCOCC(=O)O | COCO[CH-]C(=O)O | 1536.4 |
| methoxycarbonyl | COCOCC(=O)OC | COCO[CH-]C(=O)OC | 1544.3 |
| cyano | COCOCC#N | COCO[CH-]C#N | 1553.7 |
| methylsulfinyl | COCOCS(C)=O | COCO[CH-]S(C)=O | 1568.6 |

## Hydration of the carbonyl group with O

| substituent | molecule | product | reaction enthalpy (kJ/mol) |
| --- | --- | --- | --- |
| amino | NC(O)C(=O)CO | NC(O)C(O)(O)CO | -42.4 |
| 2-thienyl | O=C(CO)C(O)c1cccs1 | OCC(O)(O)C(O)c1cccs1 | -35.0 |
| 4-(trifluoromethyl)phenyl | O=C(CO)C(O)c1ccc(C(F)(F)F)cc1 | OCC(O)(O)C(O)c1ccc(C(F)(F)F)cc1 | -32.4 |
| silyl | O=C(CO)C(O)[SiH3] | OCC(O)(O)C(O)[SiH3] | -23.8 |
| tert-butyl | CC(C)(C)C(O)C(=O)CO | CC(C)(C)C(O)C(O)(O)CO | -19.5 |